Relaxed molecules, calculated positions (pm). Atoms in the order of the SMILES, hydrogens last

atom	x (pm)	y (pm)	z (pm)
C1	51.8	-53.0	-372.0
C2	-1.4	-178.2	-304.3
C3	-6.5	-173.1	-155.2
C4	30.3	-69.4	-79.4
C5	20.2	-78.4	67.1
O6	-17.7	-172.7	131.2
O7	61.4	38.6	124.3
C8	56.4	42.2	265.7
S9	-106.9	97.4	325.2
C10	-95.7	262.2	255.1
O11	-89.6	111.5	471.7
H12	53.2	-65.8	-480.0
H13	-10.4	33.5	-349.3
H14	153.4	-30.9	-339.5
H15	-102.1	-200.6	-340.4
H16	58.9	-264.9	-332.7
H17	-43.2	-261.3	-103.9
H18	68.1	23.1	-120.6
H19	130.0	114.4	300.2
H20	72.7	-55.9	309.3
H21	-188.3	313.6	279.3
H22	-11.2	313.2	301.0
H23	-83.7	254.6	147.1

Bonds of each atom but hydrogen, with their lengths:
C1: C2 151.9, H12 108.8, H13 108.9, H14 108.9
C2: C1 151.9, C3 149.3, H15 109.3, H16 109.4
C3: C2 149.3, C4 133.6, H17 108.4
C4: C3 133.6, C5 147.1, H18 108.1
C5: C4 147.1, O6 120.2, O7 136.6
O6: C5 120.2
O7: C5 136.6, C8 141.5
C8: O7 141.5, S9 182.4, H19 108.7, H20 108.6
S9: C8 182.4, C10 179.4, O11 148.2
C10: S9 179.4, H21 108.6, H22 108.8, H23 108.9
O11: S9 148.2

Double bonds: C3=C4, C5=O6, S9=O11

SMILES: CC/C=C/C(=O)OC[S@](C)=O

atom	x (pm)	y (pm)	z (pm)
C1	-392.4	259.3	-241.3
C2	-246.0	229.5	-232.7
O3	-160.7	273.2	-305.2
O4	-221.3	144.5	-129.6
C5	-89.9	107.1	-109.1
C6	-61.0	21.8	-10.3
C7	73.8	-22.1	17.4
C8	104.9	-108.2	116.4
C9	238.4	-153.9	146.2
C10	264.9	-240.2	245.8
N11	391.3	-281.1	285.9
H12	-447.6	166.6	-255.6
H13	-410.5	326.9	-324.0
H14	-426.3	303.8	-148.0
H15	-18.2	151.1	-176.6
H16	-141.5	-16.2	51.4
H17	153.0	17.3	-45.4
H18	24.7	-146.7	178.7
H19	319.8	-115.4	85.6
H20	184.0	-278.9	306.7
H21	395.9	-373.4	325.2
H22	464.5	-264.9	218.7

Bonds of each atom but hydrogen, with their lengths:
C1: C2 149.6, H12 108.8, H13 108.3, H14 108.8
C2: C1 149.6, O3 120.2, O4 135.9
O3: C2 120.2
O4: C2 135.9, C5 138.1
C5: O4 138.1, C6 133.7, H15 107.9
C6: C5 133.7, C7 144.4, H16 108.3
C7: C6 144.4, C8 134.8, H17 108.5
C8: C7 134.8, C9 144.2, H18 108.6
C9: C8 144.2, C10 134.4, H19 108.5
C10: C9 134.4, N11 138.8, H20 108.4
N11: C10 138.8, H21 100.4, H22 100.7

Double bonds: C2=O3, C5=C6, C7=C8, C9=C10

SMILES: CC(=O)O/C=C/C=C/C=C/N